**Electron affinities of radicals, calculated (isolated molecules, 298.15 K, from a machine-learned potential, ±0.5 kcal/mol)**

radical: anion, electron affinity (kcal/mol)
CC(C[NH])N(C)C: CC(C[NH-])N(C)C, 18.6
C=CC[C](N)C(C)=O: C=CC[C-](N)C(C)=O, 24.8
N#CC1CCN([O])C1: N#CC1CCN([O-])C1, 26.1
C=CCOC(=O)[C](O)CC: C=CCOC(=O)[C-](O)CC, 29.9
[NH]Cc1ccc(C(F)(F)F)cn1: [NH-]Cc1ccc(C(F)(F)F)cn1, 32.1
N#C[C]1CCN(O)C1: N#C[C-]1CCN(O)C1, 32.1
C=CCC([NH])C(C)=O: C=CCC([NH-])C(C)=O, 33.8
CO[CH]C(=O)OC(C)CCc1ccccc1: CO[CH-]C(=O)OC(C)CCc1ccccc1, 35.2
[CH2]C(=O)c1cc(C(N)=O)[nH]n1: [CH2-]C(=O)c1cc(C(N)=O)[nH]n1, 47.6
[CH2]C(=O)C(N)CC=C: C=CCC(N)C([CH2-])=O, 49.8
C=CCOC(=O)C([O])CC: C=CCOC(=O)C([O-])CC, 55.4
[CH2]S(=O)(=O)C(CCl)C(=O)NCF: [CH2-]S(=O)(=O)C(CCl)C(=O)NCF, 69.9
CC(c1ccco1)C12CCCCCC1(S([NH])(=O)=O)CCC2: CC(c1ccco1)C12CCCCCC1(S([NH-])(=O)=O)CCC2, 79.1
CS(=O)(=O)[C](CCl)C(=O)NCF: CS(=O)(=O)[C-](CCl)C(=O)NCF, 83.1
CC(=O)c1cc(C([NH])=O)[nH]n1: CC(=O)c1cc(C([NH-])=O)[nH]n1, 84.1
CS(=O)(=O)C(CCl)C(=O)[N]CF: CS(=O)(=O)C(CCl)C(=O)[N-]CF, 88.6
CC(=O)C1=N[N]C(C(N)=O)=C1: CC(=O)c1cc(C(N)=O)[n-]n1, 93.9